Distorted molecules, computed positions (Å), relaxed positions (Å), forces (eV/Å, ±0.009) and work on the way back, half of force times distance (eV). Atoms in the order of the SMILES, hydrogens last

N#Cc1ccc([C@H](O)/C=C/c2ccccc2)cc1

atom  x (Å)   y (Å)   z (Å)   x0 (Å)  y0 (Å)  z0 (Å)  Fx (eV/Å)  Fy (eV/Å)  Fz (eV/Å)  work (eV)
N1    3.443   5.685   1.692   3.443   5.685   1.692   0.030      0.029      0.006      0.000
C2    2.648   4.845   1.630   2.648   4.845   1.630   -0.036     -0.033     -0.007     0.000
C3    1.663   3.806   1.549   1.663   3.806   1.549   -0.002     -0.001     -0.012     0.000
C4    1.195   3.195   2.712   1.195   3.195   2.712   0.019      0.023      -0.045     0.000
C5    0.242   2.188   2.632   0.242   2.188   2.632   0.158      0.139      0.041      0.000
C6    -0.247  1.785   1.393   -0.247  1.785   1.393   0.675      0.602      -1.472     0.000
C7    -1.269  0.678   1.265   -1.269  0.678   1.265   1.636      1.953      -1.189     0.000
O8    -1.528  0.551   2.597   -1.697  0.320   2.572   -5.504     -7.141     0.815      1.280
C9    -0.691  -0.504  0.547   -0.691  -0.504  0.547   -0.135     -0.161     0.417      0.000
C10   -1.196  -0.974  -0.599  -1.196  -0.974  -0.599  -0.049     0.026      0.008      0.000
C11   -0.695  -2.113  -1.376  -0.695  -2.113  -1.376  0.005      0.010      -0.040     0.000
C12   0.515   -2.754  -1.086  0.515   -2.754  -1.086  0.031      -0.001     0.018      0.000
C13   0.941   -3.835  -1.843  0.941   -3.835  -1.843  -0.022     0.003      -0.008     0.000
C14   0.170   -4.297  -2.908  0.170   -4.297  -2.908  0.000      0.025      0.011      0.000
C15   -1.029  -3.663  -3.211  -1.029  -3.663  -3.211  -0.008     -0.010     -0.008     0.000
C16   -1.454  -2.579  -2.452  -1.454  -2.579  -2.452  0.014      -0.012     0.008      0.000
C17   0.226   2.399   0.232   0.226   2.399   0.232   0.143      0.150      0.149      0.000
C18   1.173   3.406   0.303   1.173   3.406   0.303   0.030      0.047      -0.068     0.000
H19   1.578   3.512   3.671   1.578   3.512   3.671   -0.007     -0.005     -0.003     0.000
H20   -0.130  1.715   3.527   -0.130  1.715   3.527   0.165      0.145      -0.006     0.000
H21   -2.116  1.062   0.685   -2.116  1.062   0.685   -0.161     -0.069     0.054      0.000
H22   -2.261  -0.452  2.486   -2.261  -0.452  2.486   2.989      4.299      1.340      0.000
H23   0.168   -0.963  1.023   0.168   -0.963  1.023   0.029      -0.011     -0.005     0.000
H24   -2.069  -0.477  -1.013  -2.069  -0.477  -1.013  -0.005     -0.012     0.016      0.000
H25   1.133   -2.399  -0.272  1.133   -2.399  -0.272  -0.005     -0.006     -0.008     0.000
H26   1.880   -4.316  -1.607  1.880   -4.316  -1.607  0.004      -0.001     0.003      0.000
H27   0.507   -5.137  -3.497  0.507   -5.137  -3.497  0.001      -0.005     0.000      0.000
H28   -1.632  -4.011  -4.038  -1.632  -4.011  -4.038  0.010      0.007      0.015      0.000
H29   -2.388  -2.088  -2.691  -2.388  -2.088  -2.691  -0.015     0.011      -0.006     0.000
H30   -0.148  2.082   -0.731  -0.148  2.082   -0.731  -0.003     -0.016     -0.023     0.000
H31   1.539   3.884   -0.594  1.539   3.884   -0.594  0.014      0.016      0.001      0.000

Sum of the work: 1.280 eV. Energy above the relaxed shape: 1.603 eV

N#CC1=C[C@H]1c1ccc([N+](=O)[O-])cc1

atom  x (Å)   y (Å)   z (Å)   x0 (Å)  y0 (Å)  z0 (Å)  Fx (eV/Å)  Fy (eV/Å)  Fz (eV/Å)  work (eV)
N1    -2.757  1.223   -3.762  -2.731  1.240   -3.757  0.422      -0.697     0.451      0.001
C2    -1.981  0.482   -3.301  -1.916  0.520   -3.352  0.521      0.386      -0.252     0.031
C3    -0.930  -0.325  -2.772  -0.953  -0.355  -2.833  -2.203     1.004      -0.502     0.026
C4    0.189   -0.931  -2.856  0.197   -0.949  -2.917  2.103      -0.841     -1.106     0.050
C5    -0.559  -1.190  -1.607  -0.562  -1.199  -1.643  -0.141     0.279      0.419      -0.009
C6    -0.126  -0.520  -0.332  -0.143  -0.563  -0.364  -2.043     -4.094     0.761      0.093
C7    0.421   0.718   -0.349  0.455   0.698   -0.334  1.674      2.148      0.874      0.014
C8    0.865   1.337   0.851   0.847   1.268   0.867   -1.894     -4.862     1.021      0.193
C9    0.685   0.541   2.088   0.630   0.560   2.040   0.010      2.775      -4.088     0.124
N10   1.050   1.183   3.300   1.043   1.158   3.315   -2.329     -5.616     4.442      0.112
O11   1.594   2.212   3.326   1.579   2.256   3.278   1.526      3.081      -0.119     0.059
O12   0.737   0.465   4.394   0.823   0.523   4.335   1.030      2.439      -3.103     0.207
C13   0.029   -0.648  2.052   0.037   -0.691  2.048   -1.423     -3.561     0.648      0.070
C14   -0.405  -1.314  0.863   -0.348  -1.246  0.836   3.120      6.474      -0.620     0.317
H15   1.100   -1.197  -3.404  1.111   -1.123  -3.454  -0.622     0.300      0.291      0.000
H16   -1.093  -2.140  -1.543  -1.057  -2.158  -1.522  0.209      0.145      0.392      0.007
H17   0.618   1.187   -1.330  0.612   1.243   -1.256  -0.276     -0.043     0.771      0.028
H18   1.265   2.271   0.892   1.308   2.243   0.909   1.143      2.387      0.068      -0.008
H19   -0.166  -1.180  3.003   -0.115  -1.205  2.983   0.313      0.616      -0.569     0.006
H20   -0.829  -2.232  0.764   -0.815  -2.222  0.820   -1.140     -2.318     0.220      -0.013

Sum of the work: 1.306 eV. Energy above the relaxed shape: 1.350 eV

CO/C=C/C=N/C(C)C

atom  x (Å)   y (Å)   z (Å)   x0 (Å)  y0 (Å)  z0 (Å)  Fx (eV/Å)  Fy (eV/Å)  Fz (eV/Å)  work (eV)
C1    2.422   3.327   -1.326  2.520   3.196   -1.328  7.483      -3.747     -4.334     0.616
O2    3.070   2.361   -0.370  3.117   2.340   -0.367  2.974      7.083      -2.747     -0.009
C3    2.390   1.427   0.001   2.349   1.328   0.070   -2.376     -8.419     4.880      0.634
C4    1.127   1.051   -0.301  1.090   1.035   -0.289  1.564      -4.481     3.628      0.029
C5    0.391   -0.258  0.259   0.421   -0.111  0.296   5.736      4.226      1.417      0.423
N6    -0.797  -0.346  -0.024  -0.774  -0.427  -0.018  -3.513     -2.719     -0.400     0.069
C7    -1.381  -1.558  0.544   -1.345  -1.599  0.626   0.726      -1.710     6.047      0.296
C8    -2.605  -1.328  1.436   -2.581  -1.176  1.404   -0.491     9.239      -3.294     0.749
C9    -1.714  -2.637  -0.380  -1.697  -2.619  -0.447  -0.040     -1.957     -4.304     0.126
H10   3.324   4.077   -1.625  3.265   3.947   -1.568  -2.495     -1.776     0.897      0.215
H11   1.600   3.751   -1.020  1.630   3.674   -0.918  -4.249     2.191      2.218      -0.035
H12   2.210   2.623   -2.262  2.251   2.637   -2.225  0.248      1.805      1.740      0.050
H13   3.066   0.649   0.850   2.883   0.723   0.793   -2.142     2.375      -2.532     0.356
H14   0.569   1.461   -1.003  0.532   1.616   -1.007  -2.409     2.282      -3.023     0.227
H15   0.912   -0.828  1.114   0.994   -0.700  1.024   -0.554     0.399      -1.576     0.074
H16   -0.593  -2.069  1.560   -0.619  -2.046  1.322   -1.415     1.176      -3.063     0.396
H17   -3.140  -2.020  1.937   -3.046  -2.040  1.879   -1.219     -2.794     1.117      -0.062
H18   -3.385  -0.678  0.557   -3.303  -0.716  0.731   1.547      -2.147     2.538      0.325
H19   -2.484  -0.345  2.175   -2.325  -0.452  2.176   0.136      -2.668     -1.620     0.153
H20   -0.734  -3.058  -0.899  -0.806  -2.933  -0.991  -1.925     1.281      0.411      0.130
H21   -2.510  -2.058  -1.253  -2.392  -2.177  -1.159  2.296      -2.238     2.350      0.379
H22   -2.114  -3.667  0.032   -2.161  -3.498  -0.003  0.116      2.599      -0.347     0.223

Sum of the work: 5.365 eV. Energy above the relaxed shape: 6.014 eV

COP(=O)(/C=C\CS)OC

atom  x (Å)   y (Å)   z (Å)   x0 (Å)  y0 (Å)  z0 (Å)  Fx (eV/Å)  Fy (eV/Å)  Fz (eV/Å)  work (eV)
C1    1.893   -1.500  -0.643  1.878   -1.493  -0.642  -1.264     1.290      -0.213     0.014
O2    0.908   -1.497  0.416   0.921   -1.516  0.422   1.120      -0.639     -0.298     0.012
P3    -0.274  -0.478  0.317   -0.281  -0.477  0.356   0.713      0.275      3.787      0.071
O4    -0.894  -0.418  -0.955  -0.910  -0.397  -0.964  -1.466     0.282      -3.179     0.029
C5    0.314   1.062   1.015   0.322   1.057   1.010   0.217      0.511      -1.015     0.002
C6    0.607   2.168   0.288   0.587   2.148   0.279   -0.636     -1.321     -0.423     0.021
C7    0.484   2.286   -1.214  0.463   2.285   -1.204  -1.417     -0.962     1.157      0.021
S8    -1.116  3.073   -1.655  -1.114  3.070   -1.660  0.614      0.333      -0.133     0.000
O9    -1.159  -0.987  1.528   -1.178  -0.980  1.546   -0.404     -0.069     -0.019     0.003
C10   -1.956  -2.182  1.353   -1.935  -2.186  1.365   1.791      -0.974     0.808      0.026
H11   1.376   -1.605  -1.602  1.379   -1.619  -1.600  0.205      -0.224     0.147      0.002
H12   2.410   -0.536  -0.653  2.430   -0.553  -0.633  0.113      -0.177     0.097      0.004
H13   2.559   -2.291  -0.444  2.562   -2.316  -0.462  0.672      -0.821     0.144      0.010
H14   0.436   1.093   2.081   0.444   1.097   2.085   -0.040     -0.028     0.346      0.000
H15   0.873   3.064   0.799   0.894   3.046   0.803   0.264      0.522      0.337      -0.001
H16   1.217   2.923   -1.576  1.237   2.950   -1.583  1.362      1.251      -0.719     0.033
H17   0.564   1.328   -1.718  0.522   1.332   -1.718  -0.133     0.015      0.009      0.003
H18   -1.828  1.990   -1.426  -1.848  1.980   -1.402  -0.340     -0.519     0.133      0.008
H19   -2.596  -2.297  2.229   -2.580  -2.274  2.232   0.140      0.244      -0.200     0.004
H20   -2.524  -2.103  0.458   -2.531  -2.119  0.458   -0.484     -0.052     -0.677     0.002
H21   -1.244  -3.073  1.316   -1.264  -3.040  1.311   -1.030     1.062      -0.089     0.028

Sum of the work: 0.293 eV. Energy above the relaxed shape: 0.287 eV

CC(C)(C)/C=C\C=N\C(=O)O

atom  x (Å)   y (Å)   z (Å)   x0 (Å)  y0 (Å)  z0 (Å)  Fx (eV/Å)  Fy (eV/Å)  Fz (eV/Å)  work (eV)
C1    -1.092  1.163   1.071   -1.092  1.163   1.071   -0.009     -0.007     -0.028     0.000
C2    -1.384  -0.186  0.404   -1.384  -0.186  0.404   0.125      -0.078     0.020      0.000
C3    -1.572  -0.002  -1.107  -1.572  -0.002  -1.107  4.707      -3.587     0.967      0.000
C4    -2.688  -0.736  0.986   -2.688  -0.736  0.986   -0.007     -0.013     -0.039     0.000
C5    -0.288  -1.191  0.698   -0.288  -1.191  0.698   0.017      0.012      0.015      0.000
C6    1.022   -1.155  0.394   1.022   -1.155  0.394   -0.038     0.030      -0.008     0.000
C7    1.700   -0.093  -0.319  1.700   -0.093  -0.319  0.028      -0.019     0.009      0.000
N8    2.960   -0.172  -0.555  2.960   -0.172  -0.555  -0.026     -0.005     0.001      0.000
C9    3.481   0.950   -1.272  3.481   0.950   -1.272  0.008      0.007      0.007      0.000
O10   2.877   1.913   -1.650  2.877   1.913   -1.650  0.002      0.000      -0.004     0.000
O11   4.793   0.798   -1.485  4.793   0.798   -1.485  -0.010     0.020      -0.009     0.000
H12   -0.210  1.647   0.657   -0.210  1.647   0.657   -0.002     -0.005     0.006      0.000
H13   -1.941  1.833   0.924   -1.941  1.833   0.924   0.005      0.009      0.004      0.000
H14   -0.939  1.038   2.142   -0.939  1.038   2.142   -0.004     0.004      0.010      0.000
H15   -2.326  0.570   -1.270  -2.428  0.648   -1.291  -4.964     3.764      -1.037     0.411
H16   -1.761  -0.961  -1.590  -1.761  -0.961  -1.590  0.090      -0.036     0.023      0.000
H17   -0.702  0.449   -1.580  -0.702  0.449   -1.580  0.074      -0.080     0.023      0.000
H18   -3.508  -0.046  0.794   -3.508  -0.046  0.794   -0.020     0.003      0.007      0.000
H19   -2.941  -1.698  0.537   -2.941  -1.698  0.537   0.003      0.010      0.002      0.000
H20   -2.605  -0.876  2.064   -2.605  -0.876  2.064   0.000      0.006      0.016      0.000
H21   -0.616  -2.076  1.236   -0.616  -2.076  1.236   0.006      -0.004     0.009      0.000
H22   1.654   -1.980  0.693   1.654   -1.980  0.693   0.013      -0.016     0.004      0.000
H23   1.150   0.779   -0.663  1.150   0.779   -0.663  -0.003     0.001      -0.004     0.000
H24   5.039   -0.045  -1.089  5.039   -0.045  -1.089  0.003      -0.016     0.007      0.000

Sum of the work: 0.411 eV. Energy above the relaxed shape: 0.362 eV